## Calculated reaction enthalpies from bond strengths (isolated molecules, 298.15 K, bond dissociation enthalpies in kJ/mol, ±1.8 kJ/mol)

C=CC=NBr + O -> C=CC=NO + Br: ΔH 56.0 kJ/mol
  broken: N-Br in C=CC=NBr 189.5, O-H in O 496.4
  formed: N-O in C=CC=NO 265.2, Br-H in Br 364.7